**Electron affinities of radicals (computed, isolated molecules, 298.15 K, ±2 kJ/mol)**

radical: anion | electron affinity (kJ/mol)
N#C[CH]OC(=O)c1cccc(C=O)c1: N#C[CH-]OC(=O)c1cccc(C=O)c1 | 203.6
N#C[CH]OC(=O)c1cccc(CN)c1: N#C[CH-]OC(=O)c1cccc(CN)c1 | 181.5
N#CCOC(=O)c1cccc(C[NH])c1: N#CCOC(=O)c1cccc(C[NH-])c1 | 131.2
N#C[CH]OC(=O)c1cccc(Cl)c1: N#C[CH-]OC(=O)c1cccc(Cl)c1 | 194.3
N#C[CH]OC(=O)c1cccc(F)c1: N#C[CH-]OC(=O)c1cccc(F)c1 | 191.9
N#C[CH]OC(=O)c1cccc(O)c1: N#C[CH-]OC(=O)c1cccc(O)c1 | 184.9
N#CCOC(=O)c1cccc([O])c1: N#CCOC(=O)c1cccc([O-])c1 | 276.1
N#C[CH]OC(=O)c1cccc([N+](=O)[O-])c1: N#C[CH-]OC(=O)c1cccc([N+](=O)[O-])c1 | 212.0
N#C[CH]OC(=O)c1ccccc1: N#C[CH-]OC(=O)c1ccccc1 | 179.0
N#Cc1cccc(C(=O)O[CH]C(N)=O)c1: N#Cc1cccc(C(=O)O[CH-]C(N)=O)c1 | 201.6
N#Cc1cccc(C(=O)OCC([NH])=O)c1: N#Cc1cccc(C(=O)OCC([NH-])=O)c1 | 338.6
N#Cc1cccc(C(=O)OCC[NH])c1: N#Cc1cccc(C(=O)OCC[NH-])c1 | 126.3